Relaxed molecules: calculated positions (Å); atoms in the order of the SMILES, hydrogens last

atom x y z
C1 -1.937 -0.779 -1.848
C2 -1.166 -0.301 -0.864
C3 0.270 -0.586 -0.829
N4 1.125 -0.213 0.041
C5 0.673 0.605 1.167
N6 1.737 0.962 2.074
H7 -1.512 -1.387 -2.636
H8 -2.997 -0.579 -1.889
H9 -1.600 0.305 -0.082
H10 0.643 -1.196 -1.652
H11 0.220 1.527 0.797
H12 -0.087 0.063 1.734
H13 2.456 1.460 1.565
H14 2.174 0.120 2.423

Bonds of each atom but hydrogen, with their lengths:
C1: C2 1.338, H7 1.082, H8 1.079
C2: C1 1.338, C3 1.464, H9 1.080
C3: C2 1.464, N4 1.276, H10 1.090
N4: C3 1.276, C5 1.463
C5: N4 1.463, N6 1.443, H11 1.092, H12 1.092
N6: C5 1.443, H13 1.012, H14 1.011

Double bonds: C1=C2, C3=N4

SMILES: C=C/C=N\CN

atom x y z
C1 -0.662 2.194 2.613
O2 0.404 1.258 2.394
C3 0.785 1.139 1.124
O4 0.345 1.803 0.218
C5 1.858 0.091 0.958
C6 1.714 -0.607 -0.377
C7 2.777 -1.650 -0.631
O8 0.419 -1.253 -0.320
C9 -0.320 -1.220 -1.433
O10 0.050 -0.803 -2.502
C11 -1.706 -1.729 -1.165
S12 -2.800 -0.486 -0.385
C13 -2.405 0.895 -1.461
O14 -2.257 -0.161 0.953
H15 -1.551 1.844 2.097
H16 -0.815 2.210 3.685
H17 -0.378 3.178 2.249
H18 1.806 -0.624 1.778
H19 2.827 0.590 1.004
H20 1.684 0.125 -1.180
H21 2.767 -2.404 0.154
H22 3.761 -1.181 -0.652
H23 2.606 -2.134 -1.590
H24 -2.181 -2.015 -2.101
H25 -1.702 -2.558 -0.461
H26 -2.563 0.604 -2.498
H27 -3.088 1.694 -1.181
H28 -1.376 1.202 -1.287

Bonds of each atom but hydrogen, with their lengths:
C1: O2 1.435, H15 1.086, H16 1.083, H17 1.087
O2: C1 1.435, C3 1.331
C3: O2 1.331, O4 1.206, C5 1.509
O4: C3 1.206
C5: C3 1.509, C6 1.513, H18 1.089, H19 1.091
C6: C5 1.513, C7 1.511, O8 1.448, H20 1.087
C7: C6 1.511, H21 1.089, H22 1.090, H23 1.088
O8: C6 1.448, C9 1.336
C9: O8 1.336, O10 1.206, C11 1.501
O10: C9 1.206
C11: C9 1.501, S12 1.830, H24 1.088, H25 1.088
S12: C11 1.830, C13 1.795, O14 1.480
C13: S12 1.795, H26 1.089, H27 1.088, H28 1.088
O14: S12 1.480

Double bonds: C3=O4, C9=O10, S12=O14

SMILES: COC(=O)C[C@@H](C)OC(=O)C[S@](C)=O

atom x y z
C1 1.196 -1.304 3.505
C2 1.149 -1.282 1.985
C3 0.611 0.025 1.438
O4 1.483 1.060 1.863
C5 0.513 -0.007 -0.078
C6 -0.035 1.264 -0.675
O7 -0.231 2.267 -0.016
C8 -0.381 1.231 -2.149
C9 -1.754 0.640 -2.336
C10 -2.079 -0.178 -3.501
O11 -1.842 -0.784 -2.226
H12 1.590 -2.251 3.871
H13 1.827 -0.501 3.878
H14 0.198 -1.171 3.925
H15 2.151 -1.433 1.576
H16 0.522 -2.096 1.614
H17 -0.392 0.199 1.849
H18 1.082 1.882 1.563
H19 -0.113 -0.834 -0.425
H20 1.507 -0.170 -0.509
H21 0.340 0.623 -2.696
H22 -0.370 2.252 -2.527
H23 -2.562 1.166 -1.839
H24 -3.101 -0.235 -3.850
H25 -1.308 -0.361 -4.240

Bonds of each atom but hydrogen, with their lengths:
C1: C2 1.521, H12 1.089, H13 1.087, H14 1.091
C2: C1 1.521, C3 1.516, H15 1.093, H16 1.092
C3: C2 1.516, O4 1.419, C5 1.520, H17 1.098
O4: C3 1.419, H18 0.963
C5: C3 1.520, C6 1.507, H19 1.094, H20 1.096
C6: C5 1.507, O7 1.216, C8 1.514
O7: C6 1.216
C8: C6 1.514, C9 1.506, H21 1.090, H22 1.089
C9: C8 1.506, C10 1.460, O11 1.431, H23 1.085
C10: C9 1.460, O11 1.431, H24 1.081, H25 1.084
O11: C9 1.431, C10 1.431

Double bond: C6=O7

SMILES: CC[C@@H](O)CC(=O)C[C@H]1CO1